Reaction thermochemistry, calculated (gas phase, 298.15 K, ±3 kJ/mol):

reaction: type | heat of reaction (kJ/mol)
- CC(C)C(Cl)CCc1ccc([N+](=O)[O-])cc1 + nitric acid (O[N+](=O)[O-]) = CC(C)C(Cl)CCc1ccc([N+](=O)[O-])c([N+](=O)[O-])c1 + water (O): nitration of the aromatic ring with nitric acid | -82
- C#CC1CC(S(C)(=O)=O)CCC1Cl = C#CC1=CCCC(S(C)(=O)=O)C1 + hydrogen chloride (Cl): loss of hydrogen chloride | 48
- CC(=O)OC(N)(N)C1Cc2cn[nH]c2C(Cl)C1(O)C(=O)O + chlorine (ClCl) = CC(=O)OC(N)(N)C1(Cl)Cc2cn[nH]c2C(Cl)C1(O)C(=O)O + hydrogen chloride (Cl): chlorination of a saturated carbon | -98
- CSC1C=CC(CF)C=C1 + bromine (BrBr) = CSC1C=CC(CF)C(Br)C1Br: addition of bromine to the C=C bond | -110
- CS(=O)(=O)c1cncc(C#N)c1 + chlorine (ClCl) = N#Cc1cncc(S(=O)(=O)CCl)c1 + hydrogen chloride (Cl): chlorination of a saturated carbon | -95
- C#Cc1cc(C(C)(C)C)cc(C(F)(F)F)c1 + methane (C) = C#Cc1cc(C)cc(C(C)(C)C)c1 + fluoroform (FC(F)F): exchange of groups with methane | 22